Deprotonation enthalpies of Fc1ccccc1S, calculated (gas phase, 298.15 K, ±0.5 kcal/mol)

ion formed	atom	deprotonation enthalpy (kcal/mol)
Fc1ccccc1[S-]	S	337.8